## Calculated heats of reaction (gas phase, 298.15 K, from a machine-learned potential, ±0.5 kcal/mol)

reaction: heat of reaction (kcal/mol)
C=C=Cc1ccncc1 + nitric acid, O[N+](=O)[O-] -> C=C=Cc1ccnc([N+](=O)[O-])c1 + water, O: -28.9
2-hydroxyfuran, Oc1ccco1 + chlorine, ClCl -> Oc1occc1Cl + hydrogen chloride, Cl: -25.9
CC#CCC(Br)CC + ammonia, N -> CC#CCC(N)CC + hydrogen bromide, Br: 4.7
COOCO + chlorine, ClCl -> COOC(O)Cl + hydrogen chloride, Cl: -32.6
CO[SiH2]CF + chlorine, ClCl -> CO[SiH2]C(F)Cl + hydrogen chloride, Cl: -30.5
C=CC=NC(F)(F)F + hydrogen bromide, Br -> FC(F)(F)N=CCCBr: -13.8
OC1CCC(Cl)CC1 -> O=C1CCC(Cl)CC1 + hydrogen, [H][H]: 15.4
CNc1ncccc1F + nitric acid, O[N+](=O)[O-] -> CNc1nccc([N+](=O)[O-])c1F + water, O: -22.5